# Conformers, calculated (isolated molecules, atoms numbered as in the SMILES, hydrogens last, ±0.1 kcal/mol)

## CC(=O)Cc1cccc(Oc2ccccc2)c1

conformer	shape	energy above the lowest (kcal/mol)
1	C1-C2-C4-C5 -54°; C2-C4-C5-C6 -77°; C8-C9-O10-C11 151°; C9-O10-C11-C12 -51°	0.00
2	C1-C2-C4-C5 -64°; C2-C4-C5-C6 -70°; C8-C9-O10-C11 165°; C9-O10-C11-C12 -69°	0.10
3	C1-C2-C4-C5 -59°; C2-C4-C5-C6 -70°; C8-C9-O10-C11 -151°; C9-O10-C11-C12 51°	0.15
4	C1-C2-C4-C5 -71°; C2-C4-C5-C6 -64°; C8-C9-O10-C11 -130°; C9-O10-C11-C12 -153°	0.16
5	C1-C2-C4-C5 -61°; C2-C4-C5-C6 -67°; C8-C9-O10-C11 -144°; C9-O10-C11-C12 -139°	0.16

## CC(=O)NCc1cccc(B(O)O)c1

conformer	shape	energy above the lowest (kcal/mol)
1	C1-C2-N4-C5 -176°; C2-N4-C5-C6 88°; N4-C5-C6-C7 107°; C9-C10-B11-O12 -179°; C10-B11-O12-H24 0°	0.00
2	C1-C2-N4-C5 -176°; C2-N4-C5-C6 94°; N4-C5-C6-C7 -68°; C9-C10-B11-O12 176°; C10-B11-O12-H24 179°	0.67
3	C1-C2-N4-C5 -176°; C2-N4-C5-C6 95°; N4-C5-C6-C7 -63°; C9-C10-B11-O12 -172°; C10-B11-O12-H24 2°	1.13

## CC(=O)NCc1cccc(C(=O)OO)c1

conformer	shape	energy above the lowest (kcal/mol)
1	C1-C2-N4-C5 178°; C2-N4-C5-C6 -90°; N4-C5-C6-C7 72°; C9-C10-C11-O12 -179°; C10-C11-O13-O14 -180°; hydrogen bond O14-H···O12 1.82 Å	0.00
2	C1-C2-N4-C5 178°; C2-N4-C5-C6 -91°; N4-C5-C6-C7 69°; C9-C10-C11-O12 179°; C10-C11-O13-O14 180°; hydrogen bond O14-H···O12 1.82 Å	0.00
3	C1-C2-N4-C5 176°; C2-N4-C5-C6 -87°; N4-C5-C6-C7 78°; C9-C10-C11-O12 1°; C10-C11-O13-O14 180°; hydrogen bond O14-H···O12 1.82 Å	0.06
4	C1-C2-N4-C5 -175°; C2-N4-C5-C6 89°; N4-C5-C6-C7 105°; C9-C10-C11-O12 1°; C10-C11-O13-O14 -180°; hydrogen bond O14-H···O12 1.82 Å	0.84
5	C1-C2-N4-C5 174°; C2-N4-C5-C6 -88°; N4-C5-C6-C7 -99°; C9-C10-C11-O12 -177°; C10-C11-O13-O14 -180°; hydrogen bond O14-H···O12 1.82 Å	1.06

## CC(=O)NCc1cccc(C(C)=O)c1

conformer	shape	energy above the lowest (kcal/mol)
1	C1-C2-N4-C5 174°; C2-N4-C5-C6 -85°; N4-C5-C6-C7 -101°; C9-C10-C11-C12 -179°	0.00
2	C1-C2-N4-C5 -180°; C2-N4-C5-C6 91°; N4-C5-C6-C7 116°; C9-C10-C11-C12 179°	0.04
3	C1-C2-N4-C5 -174°; C2-N4-C5-C6 85°; N4-C5-C6-C7 -82°; C9-C10-C11-C12 -3°	0.17
4	C1-C2-N4-C5 179°; C2-N4-C5-C6 -93°; N4-C5-C6-C7 69°; C9-C10-C11-C12 1°	0.21
5	C1-C2-N4-C5 175°; C2-N4-C5-C6 -90°; N4-C5-C6-C7 74°; C9-C10-C11-C12 178°	0.74

## CC(=O)NCc1cccc(C=O)c1

conformer	shape	energy above the lowest (kcal/mol)
1	C1-C2-N4-C5 -179°; C2-N4-C5-C6 91°; N4-C5-C6-C7 -70°; C9-C10-C11-O12 180°	0.00
2	C1-C2-N4-C5 176°; C2-N4-C5-C6 -88°; N4-C5-C6-C7 78°; C9-C10-C11-O12 -180°	0.01
3	C1-C2-N4-C5 -176°; C2-N4-C5-C6 91°; N4-C5-C6-C7 -68°; C9-C10-C11-O12 179°	0.02
4	C1-C2-N4-C5 176°; C2-N4-C5-C6 -88°; N4-C5-C6-C7 -104°; C9-C10-C11-O12 1°	0.24
5	C1-C2-N4-C5 176°; C2-N4-C5-C6 173°; N4-C5-C6-C7 -79°; C9-C10-C11-O12 1°	1.63

## CC(=O)NCc1cccc(CCl)c1

conformer	shape	energy above the lowest (kcal/mol)
1	C1-C2-N4-C5 175°; C2-N4-C5-C6 -92°; N4-C5-C6-C7 -114°; C9-C10-C11-Cl12 85°	0.00
2	C1-C2-N4-C5 -174°; C2-N4-C5-C6 90°; N4-C5-C6-C7 -75°; C9-C10-C11-Cl12 98°	0.14
3	C1-C2-N4-C5 179°; C2-N4-C5-C6 -91°; N4-C5-C6-C7 -105°; C9-C10-C11-Cl12 -76°	0.30
4	C1-C2-N4-C5 -177°; C2-N4-C5-C6 91°; N4-C5-C6-C7 -75°; C9-C10-C11-Cl12 -97°	0.42
5	C1-C2-N4-C5 -177°; C2-N4-C5-C6 -169°; N4-C5-C6-C7 -109°; C9-C10-C11-Cl12 88°	1.00